**Acidities, computed (gas phase, 298.15 K, from a machine-learned potential, ±0.5 kcal/mol)**

COC(=O)C1CCCC(SC)C1:

ion formed: atom | deprotonation enthalpy (kcal/mol)
COC(=O)[C-]1CCCC(SC)C1: C | 366.3

C=CCNC(=O)NCCN:

C=CCNC(=O)[N-]CCN: N | 355.9
C=CC[N-]C(=O)NCCN: N | 356.5